Calculated bond lengths and angles (isolated molecules, atoms numbered as in the SMILES, hydrogens last)

**CO[C@@H]1[C@@H]([C@@H](O)C(C)C)[C@@]1(O)CCCc1nnsn1**

| bond | length (Å) |
| --- | --- |
| C1-O2 | 1.420 |
| O2-C3 | 1.396 |
| C3-C4 | 1.498 |
| C4-C5 | 1.506 |
| C5-O6 | 1.423 |
| C5-C7 | 1.535 |
| C7-C8 | 1.524 |
| C7-C9 | 1.524 |
| C4-C10 | 1.521 |
| C10-O11 | 1.403 |
| C10-C12 | 1.507 |
| C12-C13 | 1.529 |
| C13-C14 | 1.530 |
| C14-C15 | 1.494 |
| C15:N16 | 1.372 |
| N16:N17 | 1.299 |
| N17:S18 | 1.644 |
| S18:N19 | 1.612 |
| C10-C3 | 1.502 |
| N19:C15 | 1.324 |

| angle | value (degrees) |
| --- | --- |
| C1-O2-C3 | 110.8 |
| O2-C3-C4 | 116.8 |
| O2-C3-C10 | 117.4 |
| C4-C3-C10 | 60.9 |
| C3-C4-C5 | 121.2 |
| C3-C4-C10 | 59.7 |
| C5-C4-C10 | 126.0 |
| C4-C5-O6 | 108.2 |
| C4-C5-C7 | 113.5 |
| O6-C5-C7 | 108.9 |
| C5-C7-C8 | 111.9 |
| C5-C7-C9 | 112.8 |
| C8-C7-C9 | 110.9 |
| C4-C10-O11 | 116.1 |

**CO[C@@H]1[C@@H]([C@@H](O)C(C)C)[C@]1(O)CCCc1nnsn1**

| bond | length (Å) |
| --- | --- |
| C1-O2 | 1.414 |
| O2-C3 | 1.388 |
| C3-C4 | 1.494 |
| C4-C5 | 1.511 |
| C5-O6 | 1.426 |
| C5-C7 | 1.522 |
| C7-C8 | 1.524 |
| C7-C9 | 1.522 |
| C4-C10 | 1.506 |
| C10-O11 | 1.413 |
| C10-C12 | 1.505 |
| C12-C13 | 1.528 |
| C13-C14 | 1.533 |
| C14-C15 | 1.492 |
| C15:N16 | 1.373 |
| N16:N17 | 1.296 |
| N17:S18 | 1.651 |
| S18:N19 | 1.614 |
| C10-C3 | 1.509 |
| N19:C15 | 1.323 |

| angle | value (degrees) |
| --- | --- |
| C1-O2-C3 | 111.5 |
| O2-C3-C4 | 117.1 |
| O2-C3-C10 | 120.5 |
| C4-C3-C10 | 60.2 |
| C3-C4-C5 | 121.0 |
| C3-C4-C10 | 60.4 |
| C5-C4-C10 | 119.6 |
| C4-C5-O6 | 110.0 |
| C4-C5-C7 | 111.6 |
| O6-C5-C7 | 108.0 |
| C5-C7-C8 | 110.5 |
| C5-C7-C9 | 110.9 |
| C8-C7-C9 | 110.8 |
| C4-C10-O11 | 113.3 |

**CO[C@@H]1[C@@H]([C@H](O)C(C)C)[C@]1(O)CCCc1nnsn1**

| bond | length (Å) |
| --- | --- |
| C1-O2 | 1.415 |
| O2-C3 | 1.390 |
| C3-C4 | 1.493 |
| C4-C5 | 1.517 |
| C5-O6 | 1.418 |
| C5-C7 | 1.528 |
| C7-C8 | 1.524 |
| C7-C9 | 1.524 |
| C4-C10 | 1.507 |
| C10-O11 | 1.415 |
| C10-C12 | 1.503 |
| C12-C13 | 1.524 |
| C13-C14 | 1.530 |
| C14-C15 | 1.491 |
| C15:N16 | 1.374 |
| N16:N17 | 1.293 |
| N17:S18 | 1.655 |
| S18:N19 | 1.618 |
| C10-C3 | 1.508 |
| N19:C15 | 1.320 |

| angle | value (degrees) |
| --- | --- |
| C1-O2-C3 | 111.4 |
| O2-C3-C4 | 117.1 |
| O2-C3-C10 | 120.5 |
| C4-C3-C10 | 60.3 |
| C3-C4-C5 | 121.9 |
| C3-C4-C10 | 60.3 |
| C5-C4-C10 | 123.4 |
| C4-C5-O6 | 112.3 |
| C4-C5-C7 | 112.6 |
| O6-C5-C7 | 107.1 |
| C5-C7-C8 | 111.6 |
| C5-C7-C9 | 112.3 |
| C8-C7-C9 | 111.0 |
| C4-C10-O11 | 115.3 |

**CC(=O)NC[C@@](O)(C#N)C=O**

| bond | length (Å) |
| --- | --- |
| C1-C2 | 1.504 |
| C2=O3 | 1.220 |
| C2-N4 | 1.362 |
| N4-C5 | 1.437 |
| C5-C6 | 1.542 |
| C6-O7 | 1.394 |
| C6-C8 | 1.479 |
| C8#N9 | 1.156 |
| C6-C10 | 1.537 |
| C10=O11 | 1.205 |

| angle | value (degrees) |
| --- | --- |
| C1-C2-O3 | 122.7 |
| C1-C2-N4 | 116.3 |
| O3-C2-N4 | 121.1 |
| C2-N4-C5 | 120.3 |
| N4-C5-C6 | 111.8 |
| C5-C6-O7 | 109.5 |
| C5-C6-C8 | 108.1 |
| C5-C6-C10 | 111.3 |
| O7-C6-C8 | 111.2 |
| O7-C6-C10 | 109.5 |
| C8-C6-C10 | 107.3 |
| C6-C8-N9 | 177.5 |
| C6-C10-O11 | 119.0 |

**NCc1cnc(CO)nc1**

| bond | length (Å) |
| --- | --- |
| N1-C2 | 1.461 |
| C2-C3 | 1.502 |
| C3:C4 | 1.390 |
| C4:N5 | 1.332 |
| N5:C6 | 1.333 |
| C6-C7 | 1.505 |
| C7-O8 | 1.403 |
| C6:N9 | 1.332 |
| N9:C10 | 1.334 |
| C10:C3 | 1.389 |

| angle | value (degrees) |
| --- | --- |
| N1-C2-C3 | 110.2 |
| C2-C3-C4 | 122.5 |
| C2-C3-C10 | 121.9 |
| C4-C3-C10 | 115.6 |
| C3-C4-N5 | 123.2 |
| C4-N5-C6 | 115.9 |
| N5-C6-C7 | 117.1 |
| N5-C6-N9 | 126.2 |
| C7-C6-N9 | 116.7 |
| C6-C7-O8 | 112.5 |
| C6-N9-C10 | 116.8 |
| N9-C10-C3 | 122.3 |

**c1cc2c(c(O[C@@H]3CCNCSC3)c1)CCCN2**

| bond | length (Å) |
| --- | --- |
| C1:C2 | 1.380 |
| C2:C3 | 1.402 |
| C3:C4 | 1.397 |
| C4:C5 | 1.402 |
| C5-O6 | 1.368 |
| O6-C7 | 1.427 |
| C7-C8 | 1.518 |
| C8-C9 | 1.526 |
| C9-N10 | 1.459 |
| N10-C11 | 1.430 |
| C11-S12 | 1.851 |
| S12-C13 | 1.802 |
| C5:C14 | 1.391 |
| C4-C15 | 1.508 |
| C15-C16 | 1.524 |
| C16-C17 | 1.517 |
| C17-N18 | 1.452 |
| C14:C1 | 1.395 |
| N18-C3 | 1.395 |
| C13-C7 | 1.527 |

| angle | value (degrees) |
| --- | --- |
| C2-C1-C14 | 121.1 |
| C1-C2-C3 | 120.0 |
| C2-C3-C4 | 120.1 |
| C2-C3-N18 | 119.4 |
| C4-C3-N18 | 120.4 |
| C3-C4-C5 | 118.6 |
| C3-C4-C15 | 121.5 |
| C5-C4-C15 | 119.9 |
| C4-C5-O6 | 114.0 |
| C4-C5-C14 | 121.7 |
| O6-C5-C14 | 124.3 |
| C5-O6-C7 | 118.9 |
| O6-C7-C8 | 104.6 |
| O6-C7-C13 | 109.6 |